**Calculated conformers (isolated molecules, atoms numbered as in the SMILES, hydrogens last, ±0.004 eV)**

CC(C)(C)[C@H]1CC[C@H](C2CCC2)C1=O:

conformer: shape, ΔE (eV)
- 1: C1-C2-C5-C6 -72°; C7-C8-C9-C10 171°, 0.000
- 2: C1-C2-C5-C6 49°; C7-C8-C9-C10 50°, 0.008
- 3: C1-C2-C5-C6 -72°; C7-C8-C9-C10 -180°, 0.023
- 4: C1-C2-C5-C6 -72°; C7-C8-C9-C10 165°, 0.043
- 5: C1-C2-C5-C6 168°; C7-C8-C9-C10 -48°, 0.045

CC(C)(C)[C@H]1CC[C@H](C=O)C1=O:

- 1: C1-C2-C5-C6 50°; C7-C8-C9-O10 6°, 0.000
- 2: C1-C2-C5-C6 65°; C7-C8-C9-O10 3°, 0.054

CC(C)(C)[C@H]1CC[C@@H](C=O)C1=O:

- 1: C1-C2-C5-C6 167°; C7-C8-C9-O10 -3°, 0.000
- 2: C1-C2-C5-C6 65°; C7-C8-C9-O10 -3°, 0.082

CC(C)(C)[C@H]1CC[C@H](CC#N)C1=O:

- 1: C1-C2-C5-C6 168°; C7-C8-C9-C10 64°, 0.000
- 2: C1-C2-C5-C6 -71°; C7-C8-C9-C10 -53°, 0.006
- 3: C1-C2-C5-C6 -70°; C7-C8-C9-C10 166°, 0.092
- 4: C1-C2-C5-C6 -56°; C7-C8-C9-C10 -50°, 0.116
- 5: C1-C2-C5-C6 -177°; C7-C8-C9-C10 66°, 0.133

CC(C)(C)[C@H]1CC[C@@H](CC#N)C1=O:

- 1: C1-C2-C5-C6 169°; C7-C8-C9-C10 50°, 0.000
- 2: C1-C2-C5-C6 168°; C7-C8-C9-C10 -65°, 0.011
- 3: C1-C2-C5-C6 -179°; C7-C8-C9-C10 -64°, 0.030
- 4: C1-C2-C5-C6 49°; C7-C8-C9-C10 178°, 0.115
- 5: C1-C2-C5-C6 177°; C7-C8-C9-C10 -167°, 0.127

CC(C)(C)[C@H]1CC[C@H](CCO)C1=O:

- 1: C1-C2-C5-C6 166°; C7-C8-C9-C10 166°; C8-C9-C10-O11 80°; C9-C10-O11-H33 -50°; hydrogen bond O11-H···O13 1.86 Å, 0.000
- 2: C1-C2-C5-C6 168°; C7-C8-C9-C10 -49°; C8-C9-C10-O11 -48°; C9-C10-O11-H33 -53°, 0.003
- 3: C1-C2-C5-C6 167°; C7-C8-C9-C10 -170°; C8-C9-C10-O11 -45°; C9-C10-O11-H33 82°; hydrogen bond O11-H···O13 2.10 Å, 0.041
- 4: C1-C2-C5-C6 -72°; C7-C8-C9-C10 66°; C8-C9-C10-O11 58°; C9-C10-O11-H33 64°, 0.063
- 5: C1-C2-C5-C6 167°; C7-C8-C9-C10 162°; C8-C9-C10-O11 -64°; C9-C10-O11-H33 173°, 0.074